Calculated reaction thermochemistry (gas phase, 298.15 K, ±0.03 eV)

reaction	reaction enthalpy (eV)	ΔG (eV)	log10 K
N#Cc1nc(O)sc1[N+](=O)[O-] + O (water) -> N#Cc1csc(O)n1 + O[N+](=O)[O-] (nitric acid)	0.853	0.798	-13.5
C#N (hydrogen cyanide) + Cc1csc(O)n1 -> N#Cc1csc(O)n1 + C (methane)	-0.190	-0.164	2.8
NC(=O)c1csc(O)n1 -> N#Cc1csc(O)n1 + O (water)	1.015	0.531	-9.0
N#Cc1nc(O)sc1Cl + Cl (hydrogen chloride) -> N#Cc1csc(O)n1 + ClCl (chlorine)	1.008	0.993	-16.8
COC(=O)c1ccc2ccc([N+](=O)[O-])nc2c1 + O (water) -> O=C(O)c1ccc2ccc([N+](=O)[O-])nc2c1 + CO (methanol)	0.229	0.177	-3.0
O=C(O)c1cc([N+](=O)[O-])c2ccc([N+](=O)[O-])nc2c1 + O (water) -> O=C(O)c1ccc2ccc([N+](=O)[O-])nc2c1 + O[N+](=O)[O-] (nitric acid)	1.041	0.981	-16.6
O=C(O)c1ccc2ccc([N+](=O)[O-])nc2c1[N+](=O)[O-] + O (water) -> O=C(O)c1ccc2ccc([N+](=O)[O-])nc2c1 + O[N+](=O)[O-] (nitric acid)	0.782	0.712	-12.0
Cc1ccc2ccc([N+](=O)[O-])nc2c1 + O=CO (formic acid) -> O=C(O)c1ccc2ccc([N+](=O)[O-])nc2c1 + C (methane)	-0.348	-0.239	4.0
O=C(O)c1cc2nc([N+](=O)[O-])ccc2cc1Cl + Cl (hydrogen chloride) -> O=C(O)c1ccc2ccc([N+](=O)[O-])nc2c1 + ClCl (chlorine)	0.990	0.968	-16.4
O=[N+]([O-])c1ccc2ccccc2n1 + O=C=O (carbon dioxide) -> O=C(O)c1ccc2ccc([N+](=O)[O-])nc2c1	0.221	0.687	-11.6
CNC(=O)c1ccc2ccc([N+](=O)[O-])nc2c1 + O (water) -> O=C(O)c1ccc2ccc([N+](=O)[O-])nc2c1 + CN (methylamine)	0.291	0.269	-4.5
O=C(O)c1cc(Cl)c2ccc([N+](=O)[O-])nc2c1 + Cl (hydrogen chloride) -> O=C(O)c1ccc2ccc([N+](=O)[O-])nc2c1 + ClCl (chlorine)	1.213	1.190	-20.1
COC(=O)C1CC(Cl)CC1Br + Cl (hydrogen chloride) -> COC(=O)C1CCCC1Br + ClCl (chlorine)	1.300	1.271	-21.5
COC(=O)C1CCCC1N + Br (hydrogen bromide) -> COC(=O)C1CCCC1Br + N (ammonia)	-0.171	-0.182	3.1
COC(=O)C1C(Cl)CCC1Br + Cl (hydrogen chloride) -> COC(=O)C1CCCC1Br + ClCl (chlorine)	1.294	1.257	-21.3
CO (methanol) + O=C(O)C1CCCC1Br -> COC(=O)C1CCCC1Br + O (water)	-0.222	-0.168	2.8
COC(=O)C1=CCCC1 + Br (hydrogen bromide) -> COC(=O)C1CCCC1Br	-0.582	-0.101	1.7
CC1CCCC1Br + COC=O (methyl formate) -> COC(=O)C1CCCC1Br + C (methane)	-0.359	-0.270	4.6
COC(=O)C1C=CCC1 + Br (hydrogen bromide) -> COC(=O)C1CCCC1Br	-0.682	-0.207	3.5
COC(=O)C1CCCC1Cl + Br (hydrogen bromide) -> COC(=O)C1CCCC1Br + Cl (hydrogen chloride)	-0.080	-0.076	1.3
C#CN1CC=CCC1=O + O (water) -> C#CN1CCC(O)CC1=O	-0.439	0.079	-1.3
C#CN1CCC(O)C(Cl)C1=O + Cl (hydrogen chloride) -> C#CN1CCC(O)CC1=O + ClCl (chlorine)	1.164	1.127	-19.1
C#CN1CCC=CC1=O + O (water) -> C#CN1CCC(O)CC1=O	-0.372	0.117	-2.0
C#CN1CCC(O)(Cl)CC1=O + Cl (hydrogen chloride) -> C#CN1CCC(O)CC1=O + ClCl (chlorine)	1.480	1.439	-24.3
C=CN1CCC(O)CC1=O -> C#CN1CCC(O)CC1=O + [H][H] (hydrogen)	2.205	1.797	-30.4
C#CN1CCC(=O)CC1=O + [H][H] (hydrogen) -> C#CN1CCC(O)CC1=O	-0.700	-0.308	5.2